**Proton affinities, calculated (gas phase, 298.15 K, machine-learned potential, ±0.5 kcal/mol)**

**C#CCOC(=N)CCC#N**

ion formed: atom, proton affinity (kcal/mol)
C#CCOC(=[NH2+])CCC#N: N, 221.0
C#CC[OH+]C(=N)CCC#N: O, 185.3

**CSc1cc(N(C)C)on1**

CSc1cc(N(C)C)o[nH+]1: N, 224.5
CSc1cc([NH+](C)C)on1: N, 209.0
C[SH+]c1cc(N(C)C)on1: S, 197.2

**C=Cc1c[nH]c(N)n1**

C=Cc1c[nH]c(N)[nH+]1: N, 232.0
C=Cc1c[nH]c([NH3+])n1: N, 201.0

**CC(=O)CC(=O)CC(=O)CCl**

CC(=[OH+])CC(=O)CC(=O)CCl: O, 205.8
CC(=O)CC(=O)CC(=[OH+])CCl: O, 202.8

**CC(=O)NC1CC(CN)CCC1=O**

CC(=O)NC1CC(C[NH3+])CCC1=O: N, 231.3
CC(=[OH+])NC1CC(CN)CCC1=O: O, 219.1

**CS(=O)CC(C=O)N=O**

CS(=[OH+])CC(C=O)N=O: O, 211.3